# Reaction energies (calculated, gas phase, 298.15 K, machine-learned potential, ±0.6 kcal/mol)

| reaction | type | ΔH (kcal/mol) | ΔG (kcal/mol) | log10 K |
| --- | --- | --- | --- | --- |
| C=CC(O)Br + C (methane) = C=CC (propene) + OCBr | exchange of groups with methane | 5.8 | 3.6 | -2.6 |
| C=CC(O)C#CC + C=CC=C (1,3-butadiene) = CC#CC(O)C1CC=CCC1 | Diels-Alder reaction with 1,3-butadiene | -41.4 | -26.7 | 19.6 |
| C=CC(O)C#N = C=CC(=O)C#N + [H][H] (hydrogen) | loss of hydrogen from the alcohol | 16.1 | 7.4 | -5.4 |
| C=CC(O)C(=C)C + C=CC=C (1,3-butadiene) = C=C(C)C(O)C1CC=CCC1 | Diels-Alder reaction with 1,3-butadiene | -41.0 | -25.9 | 19.0 |
| C=CC(O)C(C)C + C (methane) = C=CC (propene) + CC(C)CO | exchange of groups with methane | 5.8 | 3.6 | -2.6 |
| C=CC(O)C1CC1 + C=CC=C (1,3-butadiene) = OC(C1CC=CCC1)C1CC1 | Diels-Alder reaction with 1,3-butadiene | -40.6 | -25.8 | 18.9 |